**Bonds broken and formed, calculated (isolated molecules, 298.15 K, bond dissociation enthalpies in kJ/mol, machine-learned potential, ±2 kJ/mol)**

CC(=O)CCC(=O)S + hydrogen ([H][H]) -> O=CCCC(=O)S + methane (C); broken C-C in CC(=O)CCC(=O)S 360.3, H-H in hydrogen ([H][H]) 435.4; formed C-H in O=CCCC(=O)S 377.8, C-H in methane (C) 438.0; ΔH 795.7 - 815.8 = -20.1 kJ/mol

CC(C)CC(=O)S + chlorine (ClCl) -> CC(Cl)CC(=O)S + chloromethane (CCl); broken C-C in CC(C)CC(=O)S 370.5, Cl-Cl in chlorine (ClCl) 242.0; formed C-Cl in CC(Cl)CC(=O)S 352.3, C-Cl in chloromethane (CCl) 349.7; ΔH 612.5 - 702.0 = -89.5 kJ/mol

CN(C)CC(=O)S + bromine (BrBr) -> CN(C)CBr + O=C(S)Br; broken C-C in CN(C)CC(=O)S 308.0, Br-Br in bromine (BrBr) 192.5; formed C-Br in CN(C)CBr 289.7, C-Br in O=C(S)Br 259.8; ΔH 500.5 - 549.5 = -49.0 kJ/mol